## Bond lengths and angles of Cl[C@H]1NC[C@H]2SCCCC[C@H]2N1, calculated (isolated molecules, atoms numbered as in the SMILES, hydrogens last)

{"bond": "Cl1-C2", "length_angstrom": 1.778}
{"bond": "C2-N3", "length_angstrom": 1.444}
{"bond": "N3-C4", "length_angstrom": 1.460}
{"bond": "C4-C5", "length_angstrom": 1.531}
{"bond": "C5-S6", "length_angstrom": 1.816}
{"bond": "S6-C7", "length_angstrom": 1.811}
{"bond": "C7-C8", "length_angstrom": 1.521}
{"bond": "C8-C9", "length_angstrom": 1.530}
{"bond": "C9-C10", "length_angstrom": 1.532}
{"bond": "C10-C11", "length_angstrom": 1.526}
{"bond": "C11-N12", "length_angstrom": 1.465}
{"bond": "N12-C2", "length_angstrom": 1.443}
{"bond": "C11-C5", "length_angstrom": 1.534}

{"angle": "Cl1-C2-N3", "value_degrees": 108.2}
{"angle": "Cl1-C2-N12", "value_degrees": 108.1}
{"angle": "N3-C2-N12", "value_degrees": 116.9}
{"angle": "C2-N3-C4", "value_degrees": 109.4}
{"angle": "N3-C4-C5", "value_degrees": 113.9}
{"angle": "C4-C5-S6", "value_degrees": 110.5}
{"angle": "C4-C5-C11", "value_degrees": 109.2}
{"angle": "S6-C5-C11", "value_degrees": 112.7}
{"angle": "C5-S6-C7", "value_degrees": 98.3}
{"angle": "S6-C7-C8", "value_degrees": 116.0}
{"angle": "C7-C8-C9", "value_degrees": 116.3}
{"angle": "C8-C9-C10", "value_degrees": 114.1}
{"angle": "C9-C10-C11", "value_degrees": 116.6}
{"angle": "C10-C11-N12", "value_degrees": 107.2}